# Calculated conformers (isolated molecules, atoms numbered as in the SMILES, hydrogens last, ±0.004 eV)

## COC(=O)/C=C\c1cccc(NC(C)=O)c1

conformer,shape,energy above the lowest (eV)
1,C1-O2-C3-O4 0°; O2-C3-C5-C6 -178°; C5-C6-C7-C8 177°; C10-C11-N12-C13 -2°; C11-N12-C13-C14 -177°,0.000
2,C1-O2-C3-O4 0°; O2-C3-C5-C6 172°; C5-C6-C7-C8 -175°; C10-C11-N12-C13 -4°; C11-N12-C13-C14 -177°,0.001
3,C1-O2-C3-O4 0°; O2-C3-C5-C6 176°; C5-C6-C7-C8 5°; C10-C11-N12-C13 180°; C11-N12-C13-C14 179°,0.055

## COC(=O)/C=C/c1cccc(P(C)C)c1

conformer,shape,energy above the lowest (eV)
1,C1-O2-C3-O4 0°; O2-C3-C5-C6 -180°; C5-C6-C7-C8 -3°; C10-C11-P12-C13 -132°,0.000
2,C1-O2-C3-O4 0°; O2-C3-C5-C6 -180°; C5-C6-C7-C8 -178°; C10-C11-P12-C13 -49°,0.001
3,C1-O2-C3-O4 0°; O2-C3-C5-C6 -180°; C5-C6-C7-C8 180°; C10-C11-P12-C13 172°,0.004
4,C1-O2-C3-O4 0°; O2-C3-C5-C6 -180°; C5-C6-C7-C8 -171°; C10-C11-P12-C13 -122°,0.008
5,C1-O2-C3-O4 0°; O2-C3-C5-C6 180°; C5-C6-C7-C8 -5°; C10-C11-P12-C13 -50°,0.008

## COC(=O)/C=C\c1cccc(P(C)C)c1

conformer,shape,energy above the lowest (eV)
1,C1-O2-C3-O4 0°; O2-C3-C5-C6 -176°; C5-C6-C7-C8 172°; C10-C11-P12-C13 -130°,0.000
2,C1-O2-C3-O4 0°; O2-C3-C5-C6 173°; C5-C6-C7-C8 -162°; C10-C11-P12-C13 -132°,0.002
3,C1-O2-C3-O4 0°; O2-C3-C5-C6 178°; C5-C6-C7-C8 3°; C10-C11-P12-C13 50°,0.033
4,C1-O2-C3-O4 0°; O2-C3-C5-C6 180°; C5-C6-C7-C8 -155°; C10-C11-P12-C13 144°,0.035
5,C1-O2-C3-O4 1°; O2-C3-C5-C6 33°; C5-C6-C7-C8 -140°; C10-C11-P12-C13 -123°,0.050